Calculated bond dissociation enthalpy by substituent (gas phase, 298.15 K, machine-learned potential, ±0.02 eV)

substituent: molecule, product, bond dissociation enthalpy (eV)
methylthio: CSCC(=O)OC(=O)CP(C)C, CSCC(=O)OC(=O)[CH]P(C)C + [H], 3.949
cyclobutyl: CP(C)CC(=O)OC(=O)CC1CCC1, CP(C)[CH]C(=O)OC(=O)CC1CCC1 + [H], 3.904
H: CC(=O)OC(=O)CP(C)C, CC(=O)OC(=O)[CH]P(C)C + [H], 3.926
cyano: CP(C)CC(=O)OC(=O)CC#N, CP(C)[CH]C(=O)OC(=O)CC#N + [H], 3.893
propynyl: CC#CCC(=O)OC(=O)CP(C)C, CC#CCC(=O)OC(=O)[CH]P(C)C + [H], 3.910
silyl: CP(C)CC(=O)OC(=O)C[SiH3], CP(C)[CH]C(=O)OC(=O)C[SiH3] + [H], 3.869
amino: CP(C)CC(=O)OC(=O)CN, CP(C)[CH]C(=O)OC(=O)CN + [H], 3.960